# Computed heats of reaction (gas phase, 298.15 K, ±3 kJ/mol)

| reaction | type | ΔH (kJ/mol) | Gibbs energy of reaction (kJ/mol) |
| --- | --- | --- | --- |
| C#CCC1NC(=O)C1CC(=O)O + [H][H] (hydrogen) -> C=CCC1NC(=O)C1CC(=O)O | hydrogenation of the C#C bond to C=C | -164 | -126 |
| C#CCC1NC(=O)C1CC(=O)O + ClCl (chlorine) -> C#CCC1(Cl)NC(=O)C1CC(=O)O + Cl (hydrogen chloride) | chlorination of a saturated carbon | -131 | -126 |
| C#CCC1NC(=O)C1[SiH3] + C (methane) -> C#CC (propyne) + CC1NC(=O)C1[SiH3] | exchange of groups with methane | 8 | 3 |
| C#CCC1NC(=O)C1[SiH3] + [H][H] (hydrogen) -> C=CCC1NC(=O)C1[SiH3] | hydrogenation of the C#C bond to C=C | -169 | -132 |
| C=C(C)C1C(=O)NC1CO + [H][H] (hydrogen) -> CC(C)C1C(=O)NC1CO | hydrogenation of the C=C bond | -123 | -86 |
| C=C(C)C1C(=O)NC1CO + Br (hydrogen bromide) -> CC(C)(Br)C1C(=O)NC1CO | addition of hydrogen bromide to the C=C bond | -85 | -38 |
| C=C(C)C1C(=O)NC1N(C)C + C=CC=C (1,3-butadiene) -> CN(C)C1NC(=O)C1C1(C)CC=CCC1 | Diels-Alder reaction with 1,3-butadiene | -165 | -99 |
| C=C(C)C1C(=O)NC1N(C)C + O (water) -> CN(C)C1NC(=O)C1C(C)(C)O | addition of water to the C=C bond | -65 | -15 |
| C=C(C)C1C(=O)NC1S(C)(=O)=O + ClCl (chlorine) -> C=C(C)C1C(=O)NC1S(=O)(=O)CCl + Cl (hydrogen chloride) | chlorination of a saturated carbon | -91 | -88 |
| C=C(C)C1C(=O)NC1S(C)(=O)=O + Br (hydrogen bromide) -> CC(C)(Br)C1C(=O)NC1S(C)(=O)=O | addition of hydrogen bromide to the C=C bond | -85 | -36 |
| C=C(C)C1NC(=O)C1CCO -> C=C(C)C1NC(=O)C1CC=O + [H][H] (hydrogen) | loss of hydrogen from the alcohol | 81 | 43 |
| C=C(C)C1NC(=O)C1CCO + C=CC=C (1,3-butadiene) -> CC1(C2NC(=O)C2CCO)CC=CCC1 | Diels-Alder reaction with 1,3-butadiene | -162 | -97 |
| C=C(C)C1NC(=O)C1CN + Cl (hydrogen chloride) -> CC(CCl)C1NC(=O)C1CN | addition of hydrogen chloride to the C=C bond | -54 | -8 |
| C=C(C)C1NC(=O)C1CN + ClCl (chlorine) -> C=C(C)C1(Cl)NC(=O)C1CN + Cl (hydrogen chloride) | chlorination of a saturated carbon | -124 | -121 |
| C=C(C)C1NC(=O)C1N + Cl (hydrogen chloride) -> CC(C)(Cl)C1NC(=O)C1N | addition of hydrogen chloride to the C=C bond | -72 | -26 |
| C=C(C)C1NC(=O)C1N + Br (hydrogen bromide) -> CC(CBr)C1NC(=O)C1N | addition of hydrogen bromide to the C=C bond | -61 | -17 |
| C=CC1C(=O)NC1C#N + Br (hydrogen bromide) -> N#CC1NC(=O)C1CCBr | addition of hydrogen bromide to the C=C bond | -75 | -29 |
| C=CC1C(=O)NC1C#N + Cl (hydrogen chloride) -> N#CC1NC(=O)C1CCCl | addition of hydrogen chloride to the C=C bond | -67 | -22 |
| C=CC1C(=O)NC1c1ccccc1 + Cl (hydrogen chloride) -> O=C1NC(c2ccccc2)C1CCCl | addition of hydrogen chloride to the C=C bond | -65 | -19 |
| C=CC1C(=O)NC1c1ccccc1 + O[N+](=O)[O-] (nitric acid) -> C=CC1C(=O)NC1c1cccc([N+](=O)[O-])c1 + O (water) | nitration of the aromatic ring with nitric acid | -125 | -118 |
| C=CC1CC(=O)N1 + C (methane) -> C=C (ethylene) + CC1CC(=O)N1 | exchange of groups with methane | 19 | 16 |
| C=CC1CC(=O)N1 + ClCl (chlorine) -> C=CC1NC(=O)C1Cl + Cl (hydrogen chloride) | chlorination of a saturated carbon | -110 | -108 |
| C=CC1NC(=O)C1C1CO1 + O (water) -> C=CC1NC(=O)C1C(O)CO | opening of the epoxide with water | -111 | -63 |
| C=CC1NC(=O)C1C1CO1 + O (water) -> O=C1NC(CCO)C1C1CO1 | addition of water to the C=C bond | -39 | 8 |